## Electron affinities of radicals, calculated (isolated molecules, 298.15 K, from a machine-learned potential, ±0.4 kcal/mol)

radical: anion | electron affinity (kcal/mol)
- [O]Cc1cc(O)on1: [O-]Cc1cc(O)on1 | 53.0
- [O]c1cc(CO)no1: [O-]c1cc(CO)no1 | 67.7
- [O]Cc1ccno1: [O-]Cc1ccno1 | 57.1
- [O]c1cc(O)on1: [O-]c1cc(O)on1 | 62.9
- [O]c1cc(O)no1: [O-]c1cc(O)no1 | 64.3